A relaxed molecule, calculated positions (Å). Atoms in no particular order

atom x y z
C1 1.039 0.971 -1.744
C2 -1.255 0.011 2.563
H3 -1.074 -1.705 -1.138
C4 1.503 1.080 -0.324
H5 -0.817 1.005 2.653
C6 0.022 -0.774 0.460
C7 -0.227 0.135 -1.872
H8 0.353 -1.673 0.990
H9 -2.263 0.029 2.967
H10 -0.629 -0.676 3.131
H11 2.269 1.814 -0.104
O12 -2.341 -0.362 0.481
H13 1.843 0.531 -2.342
H14 1.448 0.431 1.664
C15 -0.174 -1.113 -1.011
H16 -0.404 -0.141 -2.910
H17 -1.091 0.709 -1.530
Cl18 1.178 -2.174 -1.551
C19 1.055 0.305 0.664
H20 0.866 1.967 -2.151
C21 -1.305 -0.374 1.108

Bonds of each atom but hydrogen, with their lengths:
C1: C4 1.498, C7 1.523, H13 1.094, H20 1.090
C2: H5 1.090, H9 1.086, H10 1.089, C21 1.506
C4: C1 1.498, H11 1.083, C19 1.333
C6: H8 1.095, C15 1.522, C19 1.508, C21 1.530
C7: C1 1.523, C15 1.517, H16 1.089, H17 1.092
O12: C21 1.211
C15: H3 1.085, C6 1.522, C7 1.517, Cl18 1.801
Cl18: C15 1.801
C19: C4 1.333, C6 1.508, H14 1.082
C21: C2 1.506, C6 1.530, O12 1.211

Double bonds: C4=C19, O12=C21

SMILES: CC(=O)[C@@H]1C=CCC[C@H]1Cl

Atoms in the order of the SMILES: C2, C21, O12, C6, C19, C4, C1, C7, C15, Cl18